Bond dissociation enthalpy by substituent (computed, isolated molecules, 298.15 K, ±0.5 kcal/mol)

| substituent | molecule | product | bond dissociation enthalpy (kcal/mol) |
| --- | --- | --- | --- |
| mercapto | NCCC(F)S | [CH2]CN + F[CH]S | 89.5 |
| cyclopropyl | NCCC(F)C1CC1 | [CH2]CN + F[CH]C1CC1 | 90.8 |
| cyclobutyl | NCCC(F)C1CCC1 | [CH2]CN + F[CH]C1CCC1 | 91.0 |
| isopropyl | CC(C)C(F)CCN | CC(C)[CH]F + [CH2]CN | 91.6 |
| H | NCCCF | [CH2]CN + [CH2]F | 92.5 |
| methylsulfonyl | CS(=O)(=O)C(F)CCN | CS(=O)(=O)[CH]F + [CH2]CN | 96.1 |
| hydroxy | NCCC(O)F | [CH2]CN + O[CH]F | 96.4 |

| substituent | molecule | product | bond dissociation enthalpy (kcal/mol) |
| --- | --- | --- | --- |
| methoxy | COCC#CCCl | [C]#CCOC + [CH2]Cl | 119.9 |
| hydroxy | OCC#CCCl | [C]#CCO + [CH2]Cl | 120.2 |
| mercapto | SCC#CCCl | [C]#CCS + [CH2]Cl | 120.2 |
| fluoro | FCC#CCCl | [C]#CCF + [CH2]Cl | 120.3 |
| benzyl | ClCC#CCCc1ccccc1 | [CH2]Cl + [C]#CCCc1ccccc1 | 120.5 |
| chloro | ClCC#CCCl | [CH2]Cl + [C]#CCCl | 120.6 |
| acetyl | CC(=O)CC#CCCl | [C]#CCC(C)=O + [CH2]Cl | 120.6 |
| bromo | ClCC#CCBr | [CH2]Cl + [C]#CCBr | 120.7 |
| trifluoromethyl | FC(F)(F)CC#CCCl | [C]#CCC(F)(F)F + [CH2]Cl | 120.7 |
| carboxy | O=C(O)CC#CCCl | [C]#CCC(=O)O + [CH2]Cl | 120.8 |
| cyano | N#CCC#CCCl | [C]#CCC#N + [CH2]Cl | 120.8 |
| nitro | O=[N+]([O-])CC#CCCl | [C]#CC[N+](=O)[O-] + [CH2]Cl | 121.1 |

| substituent | molecule | product | bond dissociation enthalpy (kcal/mol) |
| --- | --- | --- | --- |
| vinyl | C=CCC(=O)OCc1ccccc1 | [CH2]C=C + O=[C]OCc1ccccc1 | 78.2 |
| cyano | N#CCC(=O)OCc1ccccc1 | [CH2]C#N + O=[C]OCc1ccccc1 | 82.8 |
| mercapto | O=C(CS)OCc1ccccc1 | O=[C]OCc1ccccc1 + [CH2]S | 85.3 |
| nitroamino | O=C(CN[N+](=O)[O-])OCc1ccccc1 | O=[C]OCc1ccccc1 + [CH2]N[N+](=O)[O-] | 86.9 |
| methoxy | COCC(=O)OCc1ccccc1 | [CH2]OC + O=[C]OCc1ccccc1 | 87.5 |
| nitro | O=C(C[N+](=O)[O-])OCc1ccccc1 | O=[C]OCc1ccccc1 + [CH2][N+](=O)[O-] | 88.2 |
| methyl | CCC(=O)OCc1ccccc1 | [CH2]C + O=[C]OCc1ccccc1 | 93.2 |
| ethyl | CCCC(=O)OCc1ccccc1 | [CH2]CC + O=[C]OCc1ccccc1 | 93.7 |
| isopropyl | CC(C)CC(=O)OCc1ccccc1 | [CH2]C(C)C + O=[C]OCc1ccccc1 | 94.3 |
| methylsulfonyl | CS(=O)(=O)CC(=O)OCc1ccccc1 | [CH2]S(C)(=O)=O + O=[C]OCc1ccccc1 | 94.3 |
| benzyl | O=C(CCc1ccccc1)OCc1ccccc1 | O=[C]OCc1ccccc1 + [CH2]Cc1ccccc1 | 95.9 |
| sulfooxy | O=C(COS(=O)(=O)O)OCc1ccccc1 | O=[C]OCc1ccccc1 + [CH2]OS(=O)(=O)O | 96.5 |